Bond lengths and angles of c1cc(CN[C@H]2Cc3n[nH]nc3[C@H]3NCNC[C@H]23)n[nH]1, calculated (isolated molecules, atoms numbered as in the SMILES, hydrogens last)

bond: length (Å)
- C1:C2: 1.375
- C2:C3: 1.414
- C3-C4: 1.498
- C4-N5: 1.466
- N5-C6: 1.461
- C6-C7: 1.536
- C7-C8: 1.489
- C8:N9: 1.333
- N9:N10: 1.327
- N10:N11: 1.326
- N11:C12: 1.331
- C12-C13: 1.485
- C13-N14: 1.454
- N14-C15: 1.461
- C15-N16: 1.446
- N16-C17: 1.463
- C17-C18: 1.530
- C3:N19: 1.331
- N19:N20: 1.344
- N20:C1: 1.351
- C18-C6: 1.534
- C12:C8: 1.398
- C18-C13: 1.534

angle: value (degrees)
- C2-C1-N20: 106.3
- C1-C2-C3: 104.9
- C2-C3-C4: 128.5
- C2-C3-N19: 111.1
- C4-C3-N19: 120.3
- C3-C4-N5: 114.6
- C4-N5-C6: 114.5
- N5-C6-C7: 109.4
- N5-C6-C18: 109.8
- C7-C6-C18: 110.6
- C6-C7-C8: 109.4
- C7-C8-N9: 127.0
- C7-C8-C12: 124.5
- N9-C8-C12: 108.5